Computed enthalpies of isomers of C7H13NO3 (gas phase, 298.15 K, from a machine-learned potential, ±0.2 kcal/mol):

isomer: ΔH relative to the lowest isomer listed (kcal/mol)
COC[C@@H](O)[C@H](O)CCC#N: 0.0
COC[C@@H](O)[C@@H](O)CCC#N: 1.9